Geometry and vibrations (computed, gas phase, Å, at the energy minimum)

Cc1ccc([C@@H](C=O)CCc2ccccc2)cc1, C17H18O:

Vibrational wavenumbers, cm⁻¹: 18, 18, 29, 45, 52, 63, 90, 142, 162, 196, 217, 252, 319, 346, 368, 379, 412, 415, 429, 494, 514, 538, 580, 628, 646, 677, 709, 714, 735, 760, 780, 816, 831, 855, 862, 870, 900, 932, 964, 987, 989, 991, 1005, 1009, 1020, 1029, 1041, 1050, 1051, 1065, 1098, 1124, 1133, 1171, 1180, 1200, 1204, 1215, 1231, 1242, 1249, 1278, 1324, 1329, 1335, 1354, 1358, 1382, 1389, 1418, 1418, 1446, 1484, 1488, 1496, 1497, 1502, 1533, 1554, 1622, 1632, 1654, 1663, 1773, 2927, 3020, 3039, 3040, 3053, 3084, 3099, 3107, 3129, 3166, 3167, 3168, 3171, 3182, 3184, 3185, 3193, 3206
Zero-point energy: 796 kJ/mol
Entropy at 298.15 K (vibrations below 60 cm^-1 counted as 60): 554.1 J/(mol K)
Rotational constants (GHz): 0.597, 0.279, 0.214

36
Cc1ccc([C@@H](C=O)CCc2ccccc2)cc1
C 4.177 -1.390 2.276
C 3.146 -0.778 1.371
C 2.079 -0.047 1.888
C 1.140 0.542 1.047
C 1.240 0.412 -0.335
C 0.224 1.045 -1.260
C 0.921 2.125 -2.058
O 0.974 2.162 -3.263
C -0.489 0.048 -2.167
C -1.251 -1.027 -1.391
C -2.295 -0.455 -0.468
C -3.375 0.268 -0.980
C -4.325 0.827 -0.134
C -4.211 0.671 1.245
C -3.145 -0.051 1.766
C -2.195 -0.608 0.914
C 2.312 -0.314 -0.857
C 3.247 -0.903 -0.015
H 3.767 -1.579 3.267
H 5.033 -0.724 2.393
H 4.545 -2.332 1.873
H 1.978 0.061 2.960
H 0.312 1.096 1.470
H -0.512 1.559 -0.632
H 1.417 2.903 -1.448
H 0.239 -0.424 -2.829
H -1.172 0.599 -2.815
H -1.726 -1.701 -2.107
H -0.548 -1.625 -0.808
H -3.474 0.393 -2.051
H -5.154 1.383 -0.548
H -4.949 1.105 1.904
H -3.050 -0.182 2.835
H -1.364 -1.168 1.324
H 2.417 -0.423 -1.929
H 4.067 -1.467 -0.440

C=CCNC(=S)NOC(C)=O, C6H10N2O2S:

Vibrational wavenumbers, cm⁻¹: 22, 30, 40, 64, 72, 103, 118, 241, 279, 313, 338, 364, 432, 481, 534, 558, 592, 620, 669, 675, 722, 812, 918, 939, 947, 970, 990, 1026, 1042, 1071, 1120, 1177, 1225, 1246, 1312, 1318, 1362, 1399, 1413, 1458, 1470, 1481, 1488, 1491, 1579, 1695, 1826, 3063, 3068, 3119, 3142, 3148, 3167, 3185, 3238, 3492, 3615
Zero-point energy: 432 kJ/mol
Entropy at 298.15 K (vibrations below 60 cm^-1 counted as 60): 476.8 J/(mol K)
Rotational constants (GHz): 1.168, 0.583, 0.437

21
C=CCNC(=S)NOC(C)=O
C -0.792 3.287 -1.129
C -0.529 2.556 -0.048
C -1.523 1.629 0.580
N -1.030 0.263 0.622
C -0.368 -0.251 1.663
S -0.069 0.494 3.108
N 0.023 -1.583 1.517
O 0.150 -1.987 0.150
C 1.430 -2.335 -0.178
C 1.507 -2.708 -1.625
O 2.328 -2.326 0.615
H -0.057 3.955 -1.553
H -1.761 3.244 -1.611
H 0.441 2.605 0.433
H -2.458 1.636 0.020
H -1.726 1.922 1.609
H -1.055 -0.284 -0.223
H 0.909 -1.766 1.982
H 1.501 -1.797 -2.221
H 0.649 -3.309 -1.911
H 2.431 -3.247 -1.802